Proton affinities (calculated, gas phase, 298.15 K, from a machine-learned potential, ±2 kJ/mol):

**CC(C)(C)c1cccc(S(C)(=O)=O)n1**

| ion formed | atom | proton affinity (kJ/mol) |
| --- | --- | --- |
| CC(C)(C)c1cccc(S(C)(=O)=O)[nH+]1 | N | 930.2 |
| CC(C)(C)c1cccc(S(C)(=O)=[OH+])n1 | O | 859.3 |

**COC(=O)CC(=O)c1cccc(C(C)=O)c1**

| ion formed | atom | proton affinity (kJ/mol) |
| --- | --- | --- |
| COC(=O)CC(=[OH+])c1cccc(C(C)=O)c1 | O | 898.2 |
| COC(=O)CC(=O)c1cccc(C(C)=[OH+])c1 | O | 867.2 |

**C[Si](C)(C)C(O)CCCO**

| ion formed | atom | proton affinity (kJ/mol) |
| --- | --- | --- |
| C[Si](C)(C)C([OH2+])CCCO | O | 906.3 |

**CC(O)C(=O)OCC#N**

| ion formed | atom | proton affinity (kJ/mol) |
| --- | --- | --- |
| CC(O)C(=[OH+])OCC#N | O | 801.6 |
| CC([OH2+])C(=O)OCC#N | O | 774.6 |
| CC(O)C(=O)[OH+]CC#N | O | 714.8 |